Computed conformers of CC(C)/C=C\O[Si](C)(C)C (isolated molecules, atoms numbered as in the SMILES, hydrogens last, ±0.4 kJ/mol)

conformer: shape | energy above the lowest (kJ/mol)
1: C1-C2-C4-C5 120°; C4-C5-O6-Si7 -174°; C5-O6-Si7-C8 61° | 0.00
2: C1-C2-C4-C5 -113°; C4-C5-O6-Si7 180°; C5-O6-Si7-C8 -177° | 0.02
3: C1-C2-C4-C5 103°; C4-C5-O6-Si7 -157°; C5-O6-Si7-C8 -60° | 0.46
4: C1-C2-C4-C5 -62°; C4-C5-O6-Si7 -180°; C5-O6-Si7-C8 180° | 6.58
5: C1-C2-C4-C5 -62°; C4-C5-O6-Si7 -164°; C5-O6-Si7-C8 -59° | 6.61